Proton affinities of CS(=O)C=CCl, calculated (gas phase, 298.15 K, machine-learned potential, ±0.4 kcal/mol):

| ion formed | atom | proton affinity (kcal/mol) |
| --- | --- | --- |
| CS(=[OH+])C=CCl | O | 208.7 |